# Computed effects of one substituent (gas phase, 298.15 K, ±1.8 kJ/mol)

## Bond dissociation enthalpy

| substituent | molecule | product | bond dissociation enthalpy (kJ/mol) |
| --- | --- | --- | --- |
| methyl | Cc1ncccn1 | Cc1nc[c]cn1 + [H] | 479 |
| fluoro | Fc1ncccn1 | Fc1nc[c]cn1 + [H] | 486 |
| ethyl | CCc1ncccn1 | CCc1nc[c]cn1 + [H] | 479 |
| vinyl | C=Cc1ncccn1 | C=Cc1nc[c]cn1 + [H] | 480 |
| mercapto | Sc1ncccn1 | Sc1nc[c]cn1 + [H] | 482 |
| methoxycarbonyl | COC(=O)c1ncccn1 | COC(=O)c1nc[c]cn1 + [H] | 480 |
| nitro | O=[N+]([O-])c1ncccn1 | O=[N+]([O-])c1nc[c]cn1 + [H] | 484 |
| dimethylamino | CN(C)c1ncccn1 | CN(C)c1nc[c]cn1 + [H] | 484 |

| substituent | molecule | product | bond dissociation enthalpy (kJ/mol) |
| --- | --- | --- | --- |
| ethynyl | C#CCC(O)CO | C#CCC(O)[CH]O + [H] | 398 |
| acetamido | CC(=O)NCC(O)CO | CC(=O)NCC(O)[CH]O + [H] | 404 |
| carboxy | O=C(O)CC(O)CO | O=C(O)CC(O)[CH]O + [H] | 398 |
| methyl | CCC(O)CO | CCC(O)[CH]O + [H] | 396 |
| methylperoxy | COOCC(O)CO | COOCC(O)[CH]O + [H] | 399 |
| aminomethyl | NCCC(O)CO | NCCC(O)[CH]O + [H] | 398 |
| H | CC(O)CO | CC(O)[CH]O + [H] | 403 |
| benzyl | OCC(O)CCc1ccccc1 | O[CH]C(O)CCc1ccccc1 + [H] | 397 |

## Proton affinity

| substituent | molecule | product | proton affinity (kJ/mol) |
| --- | --- | --- | --- |
| hydroxy | CSCNC(=O)C(N)O | CSCNC(=O)C([NH3+])O | 895 |
| ethynyl | C#CC(N)C(=O)NCSC | C#CC([NH3+])C(=O)NCSC | 916 |
| ethyl | CCC(N)C(=O)NCSC | CCC([NH3+])C(=O)NCSC | 932 |
| isopropyl | CSCNC(=O)C(N)C(C)C | CSCNC(=O)C([NH3+])C(C)C | 933 |
| cyano | CSCNC(=O)C(N)C#N | CSCNC(=O)C([NH3+])C#N | 867 |
| nitro | CSCNC(=O)C(N)[N+](=O)[O-] | CSCNC(=O)C([NH3+])[N+](=O)[O-] | 862 |
| carbamoyl | CSCNC(=O)C(N)C(N)=O | CSCNC(=O)C([NH3+])C(N)=O | 902 |
| aminomethyl | CSCNC(=O)C(N)CN | CSCNC(=O)C([NH3+])CN | 949 |